Dissociation curves (calculated, isolated molecules, molecules kept rigid in the shapes that they have in contact, zero with the same shapes far apart, ±0.1 kcal/mol):

F/C=C/C[SiH3] and C1CO1 (ethylene oxide), Si···O:

distance (Å),interaction energy (kcal/mol)
3.26,-3.2
3.46,-4.3
3.66,-4.5
3.86,-4.4
4.06,-4.0
4.36,-3.4
4.66,-2.8
5.16,-2.0
5.66,-1.4
6.66,-0.7
7.66,-0.3
9.66,-0.1

CC(=O)OCP and C1CO1 (ethylene oxide), C···O:

distance (Å),interaction energy (kcal/mol)
2.51,-2.3
2.71,-4.9
2.91,-5.4
3.11,-5.1
3.31,-4.4
3.61,-3.4
3.91,-2.6
4.41,-1.6
4.91,-1.0
5.91,-0.5
6.91,-0.3
8.91,-0.1

CO (methanol) and Cc1ccccc1 (toluene), C···C:

distance (Å),interaction energy (kcal/mol)
3.08,-2.2
3.28,-4.2
3.48,-4.7
3.68,-4.4
3.88,-3.9
4.18,-3.0
4.48,-2.3
4.98,-1.4
5.48,-0.9
6.48,-0.4
7.48,-0.2
9.48,-0.1

[F-] (fluoride) and CSC (dimethyl sulfide), F···H:

distance (Å),interaction energy (kcal/mol)
1.45,-16.1
1.65,-20.5
1.85,-21.5
2.05,-20.8
2.25,-19.4
2.55,-16.8
2.85,-14.1
3.35,-10.3
3.85,-7.5
4.85,-4.3
5.85,-2.7
7.85,-1.3

C[C@@](N)(O)CCl and F (hydrogen fluoride), N···H:

distance (Å),interaction energy (kcal/mol)
1.27,-2.6
1.47,-11.6
1.67,-13.5
1.87,-12.6
2.07,-10.7
2.37,-7.7
2.67,-5.4
3.17,-2.8
3.67,-1.5
4.67,-0.5
5.67,-0.1
7.67,0.0

CNC(C)=O (N-methylacetamide) and [H][H] (hydrogen), O···H:

distance (Å),interaction energy (kcal/mol)
2.14,-0.5
2.34,-1.1
2.54,-1.2
2.74,-1.1
2.94,-1.0
3.24,-0.7
3.54,-0.5
4.04,-0.3
4.54,-0.2
5.54,-0.1
6.54,0.0
8.54,0.0